**Enthalpies of isomers of C9H13NO3, calculated (isolated molecules, 298.15 K, from a machine-learned potential, ±0.2 kcal/mol)**

isomer: relative enthalpy (kcal/mol)
- C=C[C@@H](N/C=C/[C@@H]1CO1)C(=O)OC: 0.0
- C=C[C@@H](N/C=C\[C@@H]1CO1)C(=O)OC: 0.7
- C=C[C@@H](N/C=C/[C@H]1CO1)C(=O)OC: 1.1
- C=C[C@@H](N/C=C\[C@H]1CO1)C(=O)OC: 1.4